Calculated reaction enthalpies from bond strengths (isolated molecules, 298.15 K, bond dissociation enthalpies in kJ/mol, ±1.8 kJ/mol)

CC(=S)C=O + hydrogen chloride (Cl) → O=CC(=S)Cl + methane (C); broken C-C in CC(=S)C=O 347.2, Cl-H in hydrogen chloride (Cl) 431.1; formed C-Cl in O=CC(=S)Cl 308.1, C-H in methane (C) 438.0; ΔH 778.3 - 746.1 = 32.2 kJ/mol

CC(=S)CCO + methane (C) → CC(=S)CC(C)O + hydrogen ([H][H]); broken C-H in CC(=S)CCO 387.6, C-H in methane (C) 438.0; formed C-C in CC(=S)CC(C)O 354.8, H-H in hydrogen ([H][H]) 435.4; ΔH 825.6 - 790.2 = 35.4 kJ/mol

CC(=S)OC(F)(F)F + bromine (BrBr) → FC(F)(F)OC(=S)CBr + hydrogen bromide (Br); broken C-H in CC(=S)OC(F)(F)F 372.6, Br-Br in bromine (BrBr) 192.5; formed C-Br in FC(F)(F)OC(=S)CBr 225.1, H-Br in hydrogen bromide (Br) 364.7; ΔH 565.1 - 589.8 = -24.7 kJ/mol

CC(C)(C)CC(N)=S + hydrogen peroxide (OO) → hydroxylamine (NO) + CC(C)(C)CC(O)=S; broken N-C in CC(C)(C)CC(N)=S 404.6, O-O in hydrogen peroxide (OO) 209.5; formed N-O in hydroxylamine (NO) 265.9, C-O in CC(C)(C)CC(O)=S 431.2; ΔH 614.1 - 697.1 = -83.0 kJ/mol

CC(C)=S + hydrogen chloride (Cl) → CC(=S)Cl + methane (C); broken C-C in CC(C)=S 355.0, Cl-H in hydrogen chloride (Cl) 431.1; formed C-Cl in CC(=S)Cl 332.3, C-H in methane (C) 438.0; ΔH 786.1 - 770.3 = 15.8 kJ/mol